Computed isomers (gas phase, 298.15 K)

C7H12N2O4 (±1 kJ/mol)

isomer: enthalpy above the lowest of these (kJ/mol)
COC(=O)[C@H]1CCC[C@@H]1N[N+](=O)[O-]: 2.7
COC(=O)[C@H]1CCC[C@H]1N[N+](=O)[O-]: 0.0

C5H7N3O2 (±1.9 kJ/mol)

COC(=O)c1cc(N)n[nH]1: 20.4
CC(=O)Nc1cc(N)no1: 77.7
NCc1cc(C(N)=O)on1: 94.5
NC(=O)c1cc(CO)[nH]n1: 0.0
CC(=O)Nc1cc(O)[nH]n1: 10.3

C11H18ClFN5O2PS (±1.3 kJ/mol)

CNc1nsnc1N[C@H]1[C@@H]([C@H](OC(N)=O)P(C)C)C[C@]1(F)Cl: 8.3
CNc1nsnc1N[C@H]1[C@H]([C@H](OC(N)=O)P(C)C)C[C@]1(F)Cl: 6.7
CNc1nsnc1N[C@H]1[C@H]([C@@H](OC(N)=O)P(C)C)C[C@@]1(F)Cl: 0.0
CNc1nsnc1N[C@H]1[C@H]([C@@H](OC(N)=O)P(C)C)C[C@]1(F)Cl: 5.8

C12H18N4S2 (±1.2 kJ/mol)

C(=N/[C@]1(NCc2cc[nH]n2)CS1)/[C@H]1CCCSC1: 27.1
C(=N\[C@]1(NCc2cc[nH]n2)CS1)/[C@@H]1CCCSC1: 0.0
C(=N/[C@]1(NCc2cc[nH]n2)CS1)/[C@@H]1CCCSC1: 26.3
C(=N\[C@]1(NCc2cc[nH]n2)CS1)/[C@H]1CCCSC1: 7.5

C11H18N4O5 (±1.3 kJ/mol)

CO[C@]12CC[C@]1(C(N)=O)[C@H](C(=O)OCC(N)=O)NCN2: 67.9
CO[C@]12CC[C@@]1(C(N)=O)[C@H](C(=O)OCC(N)=O)NCN2: 0.0
CO[C@]12CC[C@@]1(C(N)=O)[C@@H](C(=O)OCC(N)=O)NCN2: 25.0
CO[C@]12CC[C@]1(C(N)=O)[C@@H](C(=O)OCC(N)=O)NCN2: 55.2

C7H12F2O3 (±0.9 kJ/mol)

CC(=O)CC[C@H](O)[C@@H](O)C(F)F: 0.0
CC(=O)CC[C@H](O)[C@H](O)C(F)F: 0.3

C4H5F3O2 (±1.7 kJ/mol)

C/C(=C/O)OC(F)(F)F: 89.2
CC(=O)OCC(F)(F)F: 0.0
OC/C=C/OC(F)(F)F: 118.4

C5H9N3O (±1.7 kJ/mol)

COc1nc(CN)c[nH]1: 0.0
COc1c[nH]c(CN)n1: 8.6